**Reaction energies (computed, gas phase, 298.15 K, ±0.4 to 1 kcal/mol)**

reaction: type, reaction enthalpy (kcal/mol), ΔG (kcal/mol)
- CNC(=O)OCCN + chlorine (ClCl) ⇌ CNC(=O)OCC(N)Cl + hydrogen chloride (Cl): chlorination of a saturated carbon, -34.6, -33.7
- CNC(=O)OCCN + chlorine (ClCl) ⇌ NCCOC(=O)NCCl + hydrogen chloride (Cl): chlorination of a saturated carbon, -30.2, -28.4
- CNC(=O)OCCN + water (O) ⇌ CNC(=O)O + ethanolamine (NCCO): hydrolysis of the C(=O)-O bond, 1.8, 0.8
- CNC(=O)OCCN + methane (C) ⇌ ethylamine (CCN) + CNC(=O)OC: exchange of groups with methane, 5.7, 3.3
- CNC(=O)OCCN + methane (C) ⇌ CCOC(=O)NC + methylamine (CN): exchange of groups with methane, 4.6, 2.6
- CNC(=O)OCCN + water (O) ⇌ methylamine (CN) + NCCOC(=O)O: hydrolysis of the C(=O)-N bond, 8.4, 8.0
- C=CCC=CCOCC=C + 1,3-butadiene (C=CC=C) ⇌ C=CCC=CCOCC1CC=CCC1: Diels-Alder reaction with 1,3-butadiene, -41.0, -25.6
- C=CCC=CCOCC=C + hydrogen chloride (Cl) ⇌ C=CCOCCC(Cl)CC=C: addition of hydrogen chloride to the C=C bond, -17.2, -6.4
- C=CCC=CCOCC=C + methane (C) ⇌ propene (C=CC) + C=CCOCC=CC: exchange of groups with methane, 1.9, -0.2
- C=CCC=CCOCC=C + hydrogen bromide (Br) ⇌ C=CCOCCC(Br)CC=C: addition of hydrogen bromide to the C=C bond, -19.5, -8.0
- C=CCC=CCOCC=C + chlorine (ClCl) ⇌ C=CCOCC=CC(Cl)C=C + hydrogen chloride (Cl): chlorination of a saturated carbon, -29.4, -28.4
- C=CCC=CCOCC=C + hydrogen bromide (Br) ⇌ C=CCC=CCOCC(C)Br: addition of hydrogen bromide to the C=C bond, -20.3, -9.2
- C=CCC=CCOCC=C + hydrogen chloride (Cl) ⇌ C=CCCC(Cl)COCC=C: addition of hydrogen chloride to the C=C bond, -16.0, -4.9
- C=CCC=CCOCC=C + water (O) ⇌ C=CCOCC=CCCCO: addition of water to the C=C bond, -7.7, 3.7
- CC(=O)Nc1ccc(N)c2nn[nH]c12 + chlorine (ClCl) ⇌ CC(=O)Nc1c(Cl)cc(N)c2nn[nH]c12 + hydrogen chloride (Cl): chlorination of the aromatic ring, -30.1, -29.6
- CC(=O)Nc1ccc(N)c2nn[nH]c12 + chlorine (ClCl) ⇌ CC(=O)Nc1cc(Cl)c(N)c2nn[nH]c12 + hydrogen chloride (Cl): chlorination of the aromatic ring, -29.7, -29.1
- CC(=O)Nc1ccc(N)c2nn[nH]c12 + chlorine (ClCl) ⇌ Nc1ccc(NC(=O)CCl)c2[nH]nnc12 + hydrogen chloride (Cl): chlorination of a saturated carbon, -26.7, -25.6
- CC(=O)Nc1ccc(N)c2nn[nH]c12 + methane (C) ⇌ ethane (CC) + Nc1ccc(NC=O)c2[nH]nnc12: exchange of groups with methane, 8.9, 8.7
- CC(=O)Nc1ccc(N)c2nn[nH]c12 + nitric acid (O[N+](=O)[O-]) ⇌ CC(=O)Nc1c([N+](=O)[O-])cc(N)c2nn[nH]c12 + water (O): nitration of the aromatic ring with nitric acid, -30.5, -28.7
- CC(=O)Nc1ccc(N)c2nn[nH]c12 + water (O) ⇌ acetic acid (CC(=O)O) + Nc1ccc(N)c2[nH]nnc12: hydrolysis of the C(=O)-N bond, 6.7, 4.7
- CC(=O)Nc1ccc(N)c2nn[nH]c12 + nitric acid (O[N+](=O)[O-]) ⇌ CC(=O)Nc1cc([N+](=O)[O-])c(N)c2nn[nH]c12 + water (O): nitration of the aromatic ring with nitric acid, -34.4, -32.8
- O=Cc1c[nH]c(C(=O)O)n1 + hydrogen peroxide (OO) ⇌ O=C(O)c1c[nH]c(C(=O)O)n1 + water (O): oxidation of the C(=O)-H group with hydrogen peroxide, -86.1, -84.7
- O=Cc1c[nH]c(C(=O)O)n1 + hydroxylamine (NO) ⇌ O=C(O)c1nc(C=NO)c[nH]1 + water (O): oxime formation, -14.4, -12.7
- O=Cc1c[nH]c(C(=O)O)n1 + chlorine (ClCl) ⇌ O=Cc1nc(C(=O)O)[nH]c1Cl + hydrogen chloride (Cl): chlorination of the aromatic ring, -23.9, -23.4
- O=Cc1c[nH]c(C(=O)O)n1 + methane (C) ⇌ Cc1nc(C=O)c[nH]1 + formic acid (O=CO): exchange of groups with methane, 7.6, 4.7
- O=Cc1c[nH]c(C(=O)O)n1 + methylamine (CN) ⇌ CN=Cc1c[nH]c(C(=O)O)n1 + water (O): imine formation with methylamine, -6.2, -5.0
- O=Cc1c[nH]c(C(=O)O)n1 + water (O) ⇌ O=C(O)c1nc(C(O)O)c[nH]1: hydration of the carbonyl group, -3.7, 7.5
- O=Cc1c[nH]c(C(=O)O)n1 + hydrogen ([H][H]) ⇌ O=C(O)c1nc(CO)c[nH]1: hydrogenation of the C=O bond, -15.5, -7.2
- O=Cc1c[nH]c(C(=O)O)n1 ⇌ O=Cc1c[nH]cn1 + carbon dioxide (O=C=O): loss of carbon dioxide, -3.4, -14.2
- CC#CC(C)F + hydrogen ([H][H]) ⇌ CC=CC(C)F: hydrogenation of the C#C bond to C=C, -41.4, -31.8
- CC#CC(C)F + chlorine (ClCl) ⇌ CC#CC(F)CCl + hydrogen chloride (Cl): chlorination of a saturated carbon, -26.1, -25.7
- CC#CC(C)F + chlorine (ClCl) ⇌ CC#CC(C)(F)Cl + hydrogen chloride (Cl): chlorination of a saturated carbon, -29.5, -28.8
- CC#CC(C)F + methane (C) ⇌ propyne (C#CC) + CC(C)F: exchange of groups with methane, 1.5, 1.5
- CC#CC(C)F + methane (C) ⇌ ethane (CC) + CC#CCF: exchange of groups with methane, 7.3, 6.4
- COC(=O)c1nc(C(C)=O)co1 + methanol (CO) ⇌ COC(=O)c1nc(C(C)(O)OC)co1: addition of methanol to the carbonyl group, -7.5, 6.0
- COC(=O)c1nc(C(C)=O)co1 + water (O) ⇌ CC(=O)c1coc(C(=O)O)n1 + methanol (CO): hydrolysis of the C(=O)-O bond, 5.3, 4.3
- COC(=O)c1nc(C(C)=O)co1 + methylamine (CN) ⇌ CN=C(C)c1coc(C(=O)OC)n1 + water (O): imine formation with methylamine, -1.5, -0.5
- COC(=O)c1nc(C(C)=O)co1 + chlorine (ClCl) ⇌ CC(=O)c1coc(C(=O)OCCl)n1 + hydrogen chloride (Cl): chlorination of a saturated carbon, -27.2, -26.3
- COC(=O)c1nc(C(C)=O)co1 + hydrogen ([H][H]) ⇌ COC(=O)c1nc(C(C)O)co1: hydrogenation of the C=O bond, -13.0, -4.0
- COC(=O)c1nc(C(C)=O)co1 + methane (C) ⇌ acetaldehyde (CC=O) + COC(=O)c1nc(C)co1: exchange of groups with methane, 8.5, 6.4
- COC(=O)c1nc(C(C)=O)co1 + hydroxylamine (NO) ⇌ COC(=O)c1nc(C(C)=NO)co1 + water (O): oxime formation, -12.2, -9.9
- COC(=O)c1nc(C(C)=O)co1 + nitric acid (O[N+](=O)[O-]) ⇌ COC(=O)c1nc(C(C)=O)c([N+](=O)[O-])o1 + water (O): nitration of the aromatic ring with nitric acid, -14.6, -13.2
- C=CC1CCCN1C#Cc1ccncc1 + nitric acid (O[N+](=O)[O-]) ⇌ C=CC1CCCN1C#Cc1ccnc([N+](=O)[O-])c1 + water (O): nitration of the aromatic ring with nitric acid, -29.8, -28.1
- C=CC1CCCN1C#Cc1ccncc1 + water (O) ⇌ CC(O)C1CCCN1C#Cc1ccncc1: addition of water to the C=C bond, -14.3, -2.5
- C=CC1CCCN1C#Cc1ccncc1 + chlorine (ClCl) ⇌ C=CC1CCCN1C#Cc1ccncc1Cl + hydrogen chloride (Cl): chlorination of the aromatic ring, -29.2, -28.2
- C=CC1CCCN1C#Cc1ccncc1 + methane (C) ⇌ ethylene (C=C) + CC1CCCN1C#Cc1ccncc1: exchange of groups with methane, 4.7, 3.7
- C=CC1CCCN1C#Cc1ccncc1 + hydrogen chloride (Cl) ⇌ CC(Cl)C1CCCN1C#Cc1ccncc1: addition of hydrogen chloride to the C=C bond, -17.9, -6.3
- C=CC1CCCN1C#Cc1ccncc1 + methane (C) ⇌ C#CN1CCCC1C=C + Cc1ccncc1: exchange of groups with methane, 8.6, 5.7
- C=CC1CCCN1C#Cc1ccncc1 + chlorine (ClCl) ⇌ C=CC1(Cl)CCCN1C#Cc1ccncc1 + hydrogen chloride (Cl): chlorination of a saturated carbon, -33.4, -32.2
- C=CC1CCCN1C#Cc1ccncc1 + hydrogen ([H][H]) ⇌ C=CC1CCCN1C=Cc1ccncc1: hydrogenation of the C#C bond to C=C, -47.3, -37.7
- CC(C)CC(C)(O)C#N ⇌ C=C(C#N)CC(C)C + water (O): loss of water, 7.6, -4.1
- CC(C)CC(C)(O)C#N + water (O) ⇌ CC(C)CC(C)(O)C(N)=O: addition of water to the C≡N bond, -21.9, -10.3
- CC(C)CC(C)(O)C#N + chlorine (ClCl) ⇌ CC(C)(Cl)CC(C)(O)C#N + hydrogen chloride (Cl): chlorination of a saturated carbon, -32.5, -31.0
- CC(C)CC(C)(O)C#N + methane (C) ⇌ CC(C)(O)C#N + isobutane (CC(C)C): exchange of groups with methane, 1.1, -0.6
- CC(C)CC(C)(O)C#N ⇌ CC(C#N)=CC(C)C + water (O): loss of water, 4.8, -7.2
- CC(C)CC(C)(O)C#N + methane (C) ⇌ ethane (CC) + CCCC(C)(O)C#N: exchange of groups with methane, 2.6, 1.1
- CC(C)CC(C)(O)C#N + chlorine (ClCl) ⇌ CC(C)C(Cl)C(C)(O)C#N + hydrogen chloride (Cl): chlorination of a saturated carbon, -29.6, -28.5
- CN=NCS + chlorine (ClCl) ⇌ SCN=NCCl + hydrogen chloride (Cl): chlorination of a saturated carbon, -26.2, -25.6
- CN=NCS + chlorine (ClCl) ⇌ CN=NC(S)Cl + hydrogen chloride (Cl): chlorination of a saturated carbon, -27.3, -26.8
- COC(=O)c1ccncc1C(=O)O + chlorine (ClCl) ⇌ COC(=O)c1c(Cl)cncc1C(=O)O + hydrogen chloride (Cl): chlorination of the aromatic ring, -26.9, -26.3
- COC(=O)c1ccncc1C(=O)O + methanol (CO) ⇌ COC(=O)c1ccncc1C(=O)OC + water (O): esterification with methanol, -5.4, -4.2
- COC(=O)c1ccncc1C(=O)O + methylamine (CN) ⇌ CNC(=O)c1cnccc1C(=O)OC + water (O): condensation of the acid with methylamine, -7.8, -7.4
- COC(=O)c1ccncc1C(=O)O + nitric acid (O[N+](=O)[O-]) ⇌ COC(=O)c1c(C(=O)O)cncc1[N+](=O)[O-] + water (O): nitration of the aromatic ring with nitric acid, -24.0, -22.3
- COC(=O)c1ccncc1C(=O)O + chlorine (ClCl) ⇌ O=C(O)c1cnccc1C(=O)OCCl + hydrogen chloride (Cl): chlorination of a saturated carbon, -26.5, -25.9
- COC(=O)c1ccncc1C(=O)O + water (O) ⇌ methanol (CO) + O=C(O)c1ccncc1C(=O)O: hydrolysis of the C(=O)-O bond, 6.0, 4.9
- COC(=O)c1ccncc1C(=O)O + methane (C) ⇌ COC(=O)c1ccncc1C + formic acid (O=CO): exchange of groups with methane, 4.5, 2.6
- COC(=O)c1ccncc1C(=O)O + methane (C) ⇌ methyl formate (COC=O) + Cc1ccncc1C(=O)O: exchange of groups with methane, 3.3, 1.2
- O=c1cc(-c2ccco2)oc2ccccc12 + nitric acid (O[N+](=O)[O-]) ⇌ O=c1cc(-c2cc([N+](=O)[O-])co2)oc2ccccc12 + water (O): nitration of the aromatic ring with nitric acid, -25.5, -23.9
- O=c1cc(-c2ccco2)oc2ccccc12 + nitric acid (O[N+](=O)[O-]) ⇌ O=c1cc(-c2ccco2)oc2cc([N+](=O)[O-])ccc12 + water (O): nitration of the aromatic ring with nitric acid, -28.6, -27.1
- O=c1cc(-c2ccco2)oc2ccccc12 + chlorine (ClCl) ⇌ O=c1c(Cl)c(-c2ccco2)oc2ccccc12 + hydrogen chloride (Cl): chlorination of the aromatic ring, -23.4, -22.6
- O=c1cc(-c2ccco2)oc2ccccc12 + chlorine (ClCl) ⇌ O=c1cc(-c2ccco2)oc2ccc(Cl)cc12 + hydrogen chloride (Cl): chlorination of the aromatic ring, -28.4, -27.7
- CON1CCC(C(C)(C)C)CC1 + chlorine (ClCl) ⇌ CON1CCC(C(C)(C)C)CC1Cl + hydrogen chloride (Cl): chlorination of a saturated carbon, -34.8, -34.2
- CON1CCC(C(C)(C)C)CC1 + methane (C) ⇌ isobutane (CC(C)C) + CON1CCC(C)CC1: exchange of groups with methane, 0.8, -1.4
- CON1CCC(C(C)(C)C)CC1 + chlorine (ClCl) ⇌ CON1CCC(C(C)(C)C)C(Cl)C1 + hydrogen chloride (Cl): chlorination of a saturated carbon, -29.9, -28.8